Bond lengths and angles (calculated, gas phase, atoms numbered as in the SMILES, hydrogens last)

CS[C@H]1CCNC[C@@]1(C)C#N

| bond | length (Å) |
| --- | --- |
| C1-S2 | 1.805 |
| S2-C3 | 1.819 |
| C3-C4 | 1.524 |
| C4-C5 | 1.528 |
| C5-N6 | 1.457 |
| N6-C7 | 1.445 |
| C7-C8 | 1.551 |
| C8-C9 | 1.527 |
| C8-C10 | 1.470 |
| C10#N11 | 1.157 |
| C8-C3 | 1.546 |

| angle | value (degrees) |
| --- | --- |
| C1-S2-C3 | 103.9 |
| S2-C3-C4 | 113.4 |
| S2-C3-C8 | 114.8 |
| C4-C3-C8 | 111.3 |
| C3-C4-C5 | 110.7 |
| C4-C5-N6 | 113.6 |
| C5-N6-C7 | 111.6 |
| N6-C7-C8 | 115.4 |
| C7-C8-C9 | 109.3 |
| C7-C8-C10 | 107.5 |
| C7-C8-C3 | 108.0 |
| C9-C8-C10 | 109.9 |
| C9-C8-C3 | 112.2 |
| C10-C8-C3 | 109.8 |

C=C(C)c1ccncc1

| bond | length (Å) |
| --- | --- |
| C1=C2 | 1.338 |
| C2-C3 | 1.502 |
| C2-C4 | 1.480 |
| C4:C5 | 1.397 |
| C5:C6 | 1.386 |
| C6:N7 | 1.337 |
| N7:C8 | 1.334 |
| C8:C9 | 1.390 |
| C9:C4 | 1.395 |

| angle | value (degrees) |
| --- | --- |
| C1-C2-C3 | 121.2 |
| C1-C2-C4 | 121.2 |
| C3-C2-C4 | 117.6 |
| C2-C4-C5 | 122.0 |
| C2-C4-C9 | 121.5 |
| C5-C4-C9 | 116.5 |
| C4-C5-C6 | 119.6 |
| C5-C6-N7 | 124.1 |
| C6-N7-C8 | 116.2 |
| N7-C8-C9 | 124.1 |
| C8-C9-C4 | 119.6 |

Cc1cc2cccc(C#N)c2[nH]1

| bond | length (Å) |
| --- | --- |
| C1-C2 | 1.487 |
| C2:C3 | 1.367 |
| C3:C4 | 1.434 |
| C4:C5 | 1.398 |
| C5:C6 | 1.388 |
| C6:C7 | 1.399 |
| C7:C8 | 1.392 |
| C8-C9 | 1.429 |
| C9#N10 | 1.159 |
| C8:C11 | 1.398 |
| C11:N12 | 1.367 |
| N12:C2 | 1.382 |
| C11:C4 | 1.411 |

| angle | value (degrees) |
| --- | --- |
| C1-C2-C3 | 130.5 |
| C1-C2-N12 | 120.7 |
| C3-C2-N12 | 108.9 |
| C2-C3-C4 | 107.5 |
| C3-C4-C5 | 134.8 |
| C3-C4-C11 | 106.4 |
| C5-C4-C11 | 118.8 |
| C4-C5-C6 | 119.3 |
| C5-C6-C7 | 121.4 |
| C6-C7-C8 | 120.5 |
| C7-C8-C9 | 122.6 |
| C7-C8-C11 | 118.0 |
| C9-C8-C11 | 119.4 |
| C8-C9-N10 | 176.4 |

N#CC(Cl)Cl

| bond | length (Å) |
| --- | --- |
| N1#C2 | 1.156 |
| C2-C3 | 1.459 |
| C3-Cl4 | 1.767 |
| C3-Cl5 | 1.767 |

| angle | value (degrees) |
| --- | --- |
| N1-C2-C3 | 178.6 |
| C2-C3-Cl4 | 110.0 |
| C2-C3-Cl5 | 110.0 |
| Cl4-C3-Cl5 | 111.7 |

COC(=O)C[C@H](C)OC(=O)CN(C)C

| bond | length (Å) |
| --- | --- |
| C1-O2 | 1.432 |
| O2-C3 | 1.340 |
| C3=O4 | 1.205 |
| C3-C5 | 1.506 |
| C5-C6 | 1.512 |
| C6-C7 | 1.512 |
| C6-O8 | 1.444 |
| O8-C9 | 1.338 |
| C9=O10 | 1.205 |
| C9-C11 | 1.514 |
| C11-N12 | 1.446 |
| N12-C13 | 1.454 |
| N12-C14 | 1.451 |

| angle | value (degrees) |
| --- | --- |
| C1-O2-C3 | 114.3 |
| O2-C3-O4 | 123.5 |
| O2-C3-C5 | 111.4 |
| O4-C3-C5 | 125.1 |
| C3-C5-C6 | 111.7 |
| C5-C6-C7 | 112.7 |
| C5-C6-O8 | 104.8 |
| C7-C6-O8 | 110.0 |
| C6-O8-C9 | 116.0 |
| O8-C9-O10 | 124.3 |
| O8-C9-C11 | 112.3 |
| O10-C9-C11 | 123.4 |
| C9-C11-N12 | 114.0 |
| C11-N12-C13 | 110.5 |

COC(=O)[C@H]1N[C@@H](NCN2CCCC[C@H]2O)CC[C@H]1NN

| bond | length (Å) |
| --- | --- |
| C1-O2 | 1.432 |
| O2-C3 | 1.345 |
| C3=O4 | 1.203 |
| C3-C5 | 1.510 |
| C5-N6 | 1.445 |
| N6-C7 | 1.457 |
| C7-N8 | 1.449 |
| N8-C9 | 1.446 |
| C9-N10 | 1.460 |
| N10-C11 | 1.461 |
| C11-C12 | 1.520 |
| C12-C13 | 1.523 |
| C13-C14 | 1.523 |
| C14-C15 | 1.517 |
| C15-O16 | 1.434 |
| C7-C17 | 1.522 |
| C17-C18 | 1.527 |
| C18-C19 | 1.527 |
| C19-N20 | 1.458 |
| N20-N21 | 1.425 |
| C19-C5 | 1.548 |
| C15-N10 | 1.443 |

| angle | value (degrees) |
| --- | --- |
| C1-O2-C3 | 114.4 |
| O2-C3-O4 | 123.5 |
| O2-C3-C5 | 110.8 |
| O4-C3-C5 | 125.7 |
| C3-C5-N6 | 109.3 |
| C3-C5-C19 | 111.4 |
| N6-C5-C19 | 113.4 |
| C5-N6-C7 | 111.7 |
| N6-C7-N8 | 107.2 |
| N6-C7-C17 | 112.9 |
| N8-C7-C17 | 110.2 |
| C7-N8-C9 | 114.3 |
| N8-C9-N10 | 114.8 |
| C9-N10-C11 | 112.3 |